Reaction energies, calculated (gas phase, 298.15 K, ±2 kJ/mol):

| reaction | type | ΔH (kJ/mol) | Gibbs energy of reaction (kJ/mol) |
| --- | --- | --- | --- |
| CN1CCC(CO)C1 → CN1CCC(C=O)C1 + [H][H] (hydrogen) | loss of hydrogen from the alcohol | 81.0 | 40.1 |
| C#CCC#CCC#N + ClCl (chlorine) → C#CC(Cl)C#CCC#N + Cl (hydrogen chloride) | chlorination of a saturated carbon | -94.0 | -92.2 |